Computed tautomers (isolated molecules, 298.15 K, ±0.02 eV):

tautomer A                     tautomer B                     ΔH (A to B) (eV)  ΔG (A to B) (eV)
CC(C)c1ccc2nc(CN)[nH]c2c1      CC(C)c1ccc2[nH]c(CN)nc2c1      0.003             0.004
C#Cc1cccc(C(=O)NCO)c1          C#Cc1cccc(C(O)=NCO)c1          0.559             0.568
CC(=O)C1CCC(=O)O1              CC(=O)C1CC=C(O)O1              1.048             1.028
CC(=O)C1CCC(=O)O1              C=C(O)C1CCC(=O)O1              0.476             0.499
CC(=O)C1CCC(=O)O1              CC(O)=C1CCC(=O)O1              0.344             0.352
CC(=O)C1CCC(=O)O1              CC(O)=C1CC=C(O)O1              1.398             1.380
NC(=O)CC=NCC=O                 NC(=O)C=CNCC=O                 -0.115            -0.140
NC(=O)CC=NCC=O                 NC(=O)C=CNC=CO                 0.223             0.176
NC(=O)CC=NCC=O                 NC(O)=CC=NCC=O                 0.311             0.315
NC(=O)CC=NCC=O                 N=C(O)C=CNC=CO                 0.724             0.706
OCc1cc(O)n[nH]1                OCC1=NN=C(O)C1                 0.616             0.614
OCc1cc(O)n[nH]1                O=c1cc(CO)[nH][nH]1            0.267             0.277
OCc1cc(O)n[nH]1                O=C1CC(CO)=NN1                 0.000             -0.021
OCc1cc(O)n[nH]1                OCc1cc(O)[nH]n1                0.134             0.121
CC(=O)Oc1cccc(C(=O)OCCN)c1     C=C(O)Oc1cccc(C(=O)OCCN)c1     1.106             1.107
CCc1cc(CO)cc(C(C)=O)c1         C=C(O)c1cc(CC)cc(CO)c1         0.537             0.553
COCCC(=O)NCCN                  COCCC(O)=NCCN                  0.555             0.569
COCCC(=O)NCCN                  COCC=C(O)NCCN                  1.000             1.013
CC(CCC(F)(F)F)[N+](=O)[O-]     CC(CCC(F)(F)F)=[N+]([O-])O     0.461             0.448
NC(=O)CC(=O)c1cccc(C=O)c1      NC(=O)C=C(O)c1cccc(C=O)c1      -0.070            -0.059
NC(=O)CC(=O)c1cccc(C=O)c1      N=C(O)CC(=O)c1cccc(C=O)c1      0.586             0.597
NC(=O)CC(=O)c1cccc(C=O)c1      N=C(O)C=C(O)c1cccc(C=O)c1      0.549             0.596
NC(=O)CC(=O)c1cccc(C=O)c1      NC(O)=CC(=O)c1cccc(C=O)c1      0.109             0.135
N#CCC=CC(=O)CC(F)(F)F          N#CCC=CC(O)=CC(F)(F)F          0.266             0.274
N#CCC=CC(=O)CC(F)(F)F          N#CC=CCC(O)=CC(F)(F)F          0.334             0.353
N#CCC=CC(=O)CC(F)(F)F          N#CC=CCC(=O)CC(F)(F)F          -0.019            -0.015
N#CCC=CC(=O)CC(F)(F)F          N#CC=CC=C(O)CC(F)(F)F          0.100             0.114
O=C(C=C(O)[SiH3])Cc1ccc(F)cc1  O=C([SiH3])CC(=O)Cc1ccc(F)cc1  0.277             0.221
O=C(C=C(O)[SiH3])Cc1ccc(F)cc1  O=C([SiH3])C=C(O)Cc1ccc(F)cc1  0.093             0.080
O=C(C=C(O)[SiH3])Cc1ccc(F)cc1  OC([SiH3])=CC(O)=Cc1ccc(F)cc1  0.505             0.501
O=C(C=C(O)[SiH3])Cc1ccc(F)cc1  O=C([SiH3])CC(O)=Cc1ccc(F)cc1  0.537             0.511